**Reaction thermochemistry, computed (gas phase, 298.15 K, machine-learned potential, ±0.6 kcal/mol)**

reaction	heat of reaction (kcal/mol)
NC(=O)c1nc(N)co1 + O (water) -> N (ammonia) + Nc1coc(C(=O)O)n1	4.8
NC(=O)c1nc(N)co1 + ClCl (chlorine) -> NC(=O)c1nc(N)c(Cl)o1 + Cl (hydrogen chloride)	-25.7
NC(=O)c1nc(N)co1 + C (methane) -> Cc1nc(N)co1 + NC=O (formamide)	4.7
NC(=O)c1nc(N)co1 + O[N+](=O)[O-] (nitric acid) -> NC(=O)c1nc(N)c([N+](=O)[O-])o1 + O (water)	-28.1
NC(=O)c1nc(S)co1 + O (water) -> N (ammonia) + O=C(O)c1nc(S)co1	5.4
NC(=O)c1nc(S)co1 + O[N+](=O)[O-] (nitric acid) -> NC(=O)c1nc(S)c([N+](=O)[O-])o1 + O (water)	-23.2
NC(=O)c1nc(S)co1 + ClCl (chlorine) -> NC(=O)c1nc(S)c(Cl)o1 + Cl (hydrogen chloride)	-25.1
NC(=O)c1ncco1 + ClCl (chlorine) -> NC(=O)c1ncc(Cl)o1 + Cl (hydrogen chloride)	-24.8
NC(=O)c1ncco1 + O[N+](=O)[O-] (nitric acid) -> NC(=O)c1ncc([N+](=O)[O-])o1 + O (water)	-20.5
NC(=O)c1ncco1 + C (methane) -> Cc1ncco1 + NC=O (formamide)	4.6
NC(=O)c1ncco1 + ClCl (chlorine) -> NC(=O)c1nc(Cl)co1 + Cl (hydrogen chloride)	-25.8